# Bond strengths (computed, gas phase, 298.15 K, some bonds left out, ±2 kJ/mol)

## CSN1CCC(S)CC1

bond,radicals formed,bond dissociation enthalpy (kJ/mol)
C-H,CSN1C[CH]C(S)CC1 + [H] (hydrogen atom),423.1
C-H,[CH2]SN1CCC(S)CC1 + [H] (hydrogen atom),393.9
C-H,CSN1CC[C](S)CC1 + [H] (hydrogen atom),391.4
C-H,CSN1[CH]CC(S)CC1 + [H] (hydrogen atom),388.3
S-H,CSN1CCC([S])CC1 + [H] (hydrogen atom),367.3
C-S,CSN1CC[CH]CC1 + [SH] (sulfanyl radical),314.1
N-S,C[S] + SC1CC[N]CC1,261.6
C-S,[CH3] (methyl radical) + [S]N1CCC(S)CC1,243.2

## ClC1CCN(Br)CC1

bond,radicals formed,bond dissociation enthalpy (kJ/mol)
C-H,ClC1[CH]CN(Br)CC1 + [H] (hydrogen atom),416.6
C-H,Cl[C]1CCN(Br)CC1 + [H] (hydrogen atom),404.9
C-Cl,[Cl] (chlorine atom) + BrN1CC[CH]CC1,357.6
Br-N,ClC1CC[N]CC1 + [Br] (bromine atom),203.3

## ClC1CCN(C2CC2)CC1

bond,radicals formed,bond dissociation enthalpy (kJ/mol)
C-H,ClC1CCN(C2[CH]C2)CC1 + [H] (hydrogen atom),459.4
C-H,ClC1CCN([C]2CC2)CC1 + [H] (hydrogen atom),417.3
C-H,ClC1[CH]CN(C2CC2)CC1 + [H] (hydrogen atom),416.4
C-H,Cl[C]1CCN(C2CC2)CC1 + [H] (hydrogen atom),404.7
C-H,ClC1C[CH]N(C2CC2)CC1 + [H] (hydrogen atom),387.0
C-N,ClC1CC[N]CC1 + [CH]1CC1,386.4
C-Cl,[Cl] (chlorine atom) + [CH]1CCN(C2CC2)CC1,360.8